# Geometry of C[C@@H]1C[C@](C)(Oc2cccc3ccccc23)C[C@@H]1S(N)(=O)=O, C17H21NO3S (calculated, gas phase, Å, at the energy minimum)

Rotational constants (GHz): 0.432, 0.211, 0.173

43
C[C@@H]1C[C@](C)(Oc2cccc3ccccc23)C[C@@H]1S(N)(=O)=O C17H21NO3S
C 1.92 0.07 2.40
H -1.78 -0.67 -5.19
C 3.37 0.21 1.96
C -1.30 -1.60 2.33
H -1.80 1.68 -0.82
H -0.89 -1.92 3.29
C -0.89 -0.87 -0.68
S 1.21 2.47 1.03
O -0.01 3.21 0.96
H -2.28 -1.16 2.50
C -0.36 0.73 2.55
H 3.89 0.98 2.53
H 1.42 -0.93 0.55
C 1.03 1.32 2.40
C -0.90 -2.19 -3.16
C -0.47 -2.83 -2.02
C -2.20 1.16 -4.16
H 2.15 1.94 -0.87
N 1.40 1.56 -0.32
H -0.49 0.47 3.60
C -1.79 1.17 -1.78
H 1.29 -1.97 1.96
H 3.44 0.47 0.91
C -1.78 -0.15 -4.24
C -1.35 -0.85 -3.09
C -0.45 -2.17 -0.77
H -0.91 -2.70 -4.11
H -0.12 -3.85 -2.07
C -1.35 -0.17 -1.84
H -1.41 -2.47 1.70
O -0.92 -0.11 0.45
H 1.28 1.99 3.23
H 3.89 -0.74 2.11
H 0.53 1.47 -0.85
C -2.20 1.82 -2.91
H -1.16 1.40 2.26
H -2.52 1.68 -5.04
C 1.11 -0.96 1.59
O 2.46 3.14 1.22
H -0.09 -2.70 0.09
H -2.53 2.85 -2.85
C -0.38 -0.56 1.71
H 1.92 -0.25 3.44